**Geometry of c1cc(NC2CCCCCC2)c2snnc2c1, C13H17N3S (computed, gas phase, Å, at the energy minimum)**

34
c1cc(NC2CCCCCC2)c2snnc2c1
C 0.69 2.96 -2.06
C 0.34 1.75 -1.41
C 1.22 0.67 -1.37
N 0.91 -0.55 -0.81
C -0.23 -0.74 0.08
C -0.11 0.04 1.39
C -1.46 0.49 1.94
C -2.34 -0.61 2.51
C -2.59 -1.81 1.60
C -1.33 -2.67 1.40
C -0.42 -2.24 0.25
C 2.46 0.85 -2.00
S 3.78 -0.22 -2.18
N 4.70 0.96 -3.04
N 4.06 2.05 -3.19
C 2.80 2.06 -2.63
C 1.91 3.14 -2.67
H -0.04 3.76 -2.06
H -0.62 1.68 -0.93
H 1.71 -1.12 -0.57
H -1.10 -0.35 -0.46
H 0.43 -0.56 2.13
H 0.50 0.93 1.21
H -1.30 1.24 2.71
H -2.00 1.00 1.13
H -3.30 -0.17 2.79
H -1.89 -0.98 3.44
H -3.36 -2.43 2.06
H -2.99 -1.49 0.64
H -0.77 -2.68 2.33
H -1.62 -3.70 1.21
H 0.57 -2.69 0.41
H -0.79 -2.64 -0.69
H 2.18 4.06 -3.16

Rotational constants (GHz): 1.001, 0.217, 0.188